Conformers (computed, gas phase, atoms numbered as in the SMILES, hydrogens last, machine-learned potential, ±0.1 kcal/mol):

CC(=O)OCC[C@@H](Cl)c1ccccc1

conformer: shape | energy above the lowest (kcal/mol)
- 1: C1-C2-O4-C5 -179°; C2-O4-C5-C6 179°; O4-C5-C6-C7 -60°; C5-C6-C7-Cl8 179°; C6-C7-C9-C10 111° | 0.00
- 2: C1-C2-O4-C5 -177°; C2-O4-C5-C6 75°; O4-C5-C6-C7 54°; C5-C6-C7-Cl8 163°; C6-C7-C9-C10 128° | 0.10
- 3: C1-C2-O4-C5 179°; C2-O4-C5-C6 -178°; O4-C5-C6-C7 61°; C5-C6-C7-Cl8 62°; C6-C7-C9-C10 -65° | 0.20
- 4: C1-C2-O4-C5 -179°; C2-O4-C5-C6 82°; O4-C5-C6-C7 60°; C5-C6-C7-Cl8 64°; C6-C7-C9-C10 -59° | 0.24
- 5: C1-C2-O4-C5 -179°; C2-O4-C5-C6 -84°; O4-C5-C6-C7 -59°; C5-C6-C7-Cl8 177°; C6-C7-C9-C10 -66° | 0.24

O=C(Nc1cccc2c1SCCCC2)c1cnnc(Cl)n1

- 1: O1-C2-N3-C4 2°; C2-N3-C4-C5 4°; O1-C2-C15-C16 1° | 0.00
- 2: O1-C2-N3-C4 -2°; C2-N3-C4-C5 -5°; O1-C2-C15-C16 -1° | 1.79
- 3: O1-C2-N3-C4 1°; C2-N3-C4-C5 -115°; O1-C2-C15-C16 -3° | 3.84

N#CC/C=C/O

- 1: C2-C3-C4-C5 0°; C4-C5-O6-H11 0° | 0.00
- 2: C2-C3-C4-C5 121°; C4-C5-O6-H11 2° | 0.17
- 3: C2-C3-C4-C5 0°; C4-C5-O6-H11 180° | 0.19
- 4: C2-C3-C4-C5 118°; C4-C5-O6-H11 177° | 1.23

N#CC/C=C\O

- 1: C2-C3-C4-C5 1°; C4-C5-O6-H11 0°; hydrogen bond O6-H···N1 2.23 Å | 0.00
- 2: C2-C3-C4-C5 -121°; C4-C5-O6-H11 177° | 0.57

CO[C@@](O)(Cc1ccc(F)cc1)[S@@](C)=O

- 1: C1-O2-C3-O4 37°; O2-C3-O4-H19 -93°; O2-C3-C5-C6 63°; C3-C5-C6-C7 101°; O2-C3-S13-C14 -22°; hydrogen bond O4-H···O15 1.88 Å | 0.00
- 2: C1-O2-C3-O4 -48°; O2-C3-O4-H19 -82°; O2-C3-C5-C6 61°; C3-C5-C6-C7 100°; O2-C3-S13-C14 -23°; hydrogen bond O4-H···O15 1.88 Å | 0.89
- 3: C1-O2-C3-O4 -53°; O2-C3-O4-H19 -147°; O2-C3-C5-C6 58°; C3-C5-C6-C7 104°; O2-C3-S13-C14 47°; hydrogen bond O4-H···O15 1.93 Å | 1.66
- 4: C1-O2-C3-O4 -24°; O2-C3-O4-H19 -143°; O2-C3-C5-C6 -64°; C3-C5-C6-C7 -81°; O2-C3-S13-C14 44°; hydrogen bond O4-H···O15 1.85 Å | 2.10
- 5: C1-O2-C3-O4 -55°; O2-C3-O4-H19 -132°; O2-C3-C5-C6 171°; C3-C5-C6-C7 79°; O2-C3-S13-C14 33°; hydrogen bond O4-H···O15 1.80 Å | 2.39

CO[C@@](O)(Cc1ccc(F)cc1)[S@](C)=O

- 1: C1-O2-C3-O4 51°; O2-C3-O4-H19 -91°; O2-C3-C5-C6 69°; C3-C5-C6-C7 -51°; O2-C3-S13-C14 -161°; hydrogen bond O4-H···O15 1.82 Å | 0.00
- 2: C1-O2-C3-O4 43°; O2-C3-O4-H19 -92°; O2-C3-C5-C6 -61°; C3-C5-C6-C7 -84°; O2-C3-S13-C14 -158°; hydrogen bond O4-H···O15 1.82 Å | 0.49
- 3: C1-O2-C3-O4 48°; O2-C3-O4-H19 -91°; O2-C3-C5-C6 -173°; C3-C5-C6-C7 -127°; O2-C3-S13-C14 -159°; hydrogen bond O4-H···O15 1.81 Å | 1.89
- 4: C1-O2-C3-O4 -40°; O2-C3-O4-H19 -77°; O2-C3-C5-C6 -175°; C3-C5-C6-C7 -125°; O2-C3-S13-C14 -168°; hydrogen bond O4-H···O15 1.86 Å | 2.68
- 5: C1-O2-C3-O4 41°; O2-C3-O4-H19 90°; O2-C3-C5-C6 -81°; C3-C5-C6-C7 81°; O2-C3-S13-C14 -56° | 3.15